# Computed vibrations (gas phase, harmonic)

## C[Si](C)(C)C/C=C/CCl, C7H15ClSi

Harmonic vibrations (cm^-1): 24, 37, 77, 103, 146, 161, 164, 166, 182, 212, 216, 226, 260, 336, 352, 504, 599, 676, 678, 682, 702, 714, 720, 767, 816, 844, 867, 873, 881, 907, 986, 1044, 1107, 1144, 1180, 1220, 1280, 1288, 1290, 1296, 1333, 1352, 1452, 1458, 1461, 1461, 1470, 1472, 1478, 1492, 1709, 3026, 3026, 3027, 3027, 3078, 3091, 3108, 3109, 3111, 3111, 3112, 3113, 3130, 3148, 3162
Zero-point energy: 528 kJ/mol
Entropy at 298.15 K (vibrations below 60 cm^-1 counted as 60): 484.5 J/(mol K)
Rotational constants (GHz): 2.066, 0.474, 0.448

## C[Si](C)(C)C/C=C\CCl, C7H15ClSi

Harmonic vibrations (cm^-1): 23, 53, 58, 109, 148, 154, 170, 176, 186, 211, 223, 235, 290, 294, 478, 533, 596, 668, 676, 680, 700, 715, 730, 770, 792, 824, 863, 877, 880, 925, 970, 1002, 1072, 1157, 1175, 1218, 1275, 1288, 1290, 1294, 1298, 1429, 1458, 1460, 1461, 1464, 1471, 1473, 1478, 1494, 1699, 3026, 3027, 3027, 3033, 3083, 3093, 3105, 3108, 3110, 3111, 3114, 3115, 3147, 3160, 3180
Zero-point energy: 529 kJ/mol
Entropy at 298.15 K (vibrations below 60 cm^-1 counted as 60): 482.3 J/(mol K)
Rotational constants (GHz): 1.835, 0.570, 0.520

## CO/C=C/[C@@H](C=O)C(=O)O, C6H8O4

Harmonic vibrations (cm^-1): 21, 52, 64, 95, 134, 210, 252, 277, 304, 333, 378, 452, 486, 605, 640, 680, 777, 822, 907, 973, 982, 1030, 1070, 1130, 1150, 1184, 1200, 1237, 1268, 1281, 1321, 1378, 1404, 1420, 1478, 1504, 1516, 1705, 1780, 1810, 2961, 3027, 3096, 3121, 3168, 3198, 3209, 3759
Zero-point energy: 364 kJ/mol
Entropy at 298.15 K (vibrations below 60 cm^-1 counted as 60): 434.3 J/(mol K)
Rotational constants (GHz): 1.754, 0.764, 0.630

## CO/C=C\[C@@H](C=O)C(=O)O, C6H8O4

Harmonic vibrations (cm^-1): 32, 60, 65, 97, 110, 158, 175, 227, 263, 339, 471, 501, 526, 596, 640, 702, 758, 804, 836, 936, 962, 1008, 1058, 1112, 1155, 1164, 1186, 1214, 1258, 1276, 1298, 1377, 1413, 1441, 1489, 1506, 1515, 1718, 1778, 1827, 2962, 3029, 3068, 3100, 3163, 3168, 3229, 3771
Zero-point energy: 362 kJ/mol
Entropy at 298.15 K (vibrations below 60 cm^-1 counted as 60): 440.1 J/(mol K)
Rotational constants (GHz): 2.349, 0.710, 0.645